Conformers (computed, gas phase, atoms numbered as in the SMILES, hydrogens last, ±0.1 kcal/mol):

**CN(C)c1c[nH]cc1O**

conformer: shape | energy above the lowest (kcal/mol)
1: C1-N2-C4-C5 -104°; C7-C8-O9-H19 -161° | 0.00
2: C1-N2-C4-C5 -2°; C7-C8-O9-H19 4° | 2.17
3: C1-N2-C4-C5 -115°; C7-C8-O9-H19 180° | 3.88

**CN(C)c1cc(C#N)c2c(c1OC(F)(F)F)[C@H](Cl)CC2**

1: C1-N2-C4-C5 -119°; C10-C11-O12-C13 -91°; C11-O12-C13-F14 -50° | 0.00
2: C1-N2-C4-C5 -15°; C10-C11-O12-C13 111°; C11-O12-C13-F14 -130° | 0.58
3: C1-N2-C4-C5 -117°; C10-C11-O12-C13 -104°; C11-O12-C13-F14 1° | 0.69

**CN(C)c1cc(C#N)cnc1B(O)O**

1: C1-N2-C4-C5 27°; N10-C11-B12-O13 -169°; C11-B12-O13-H23 0°; C11-B12-O14-H24 -2°; hydrogen bond O14-H···N10 2.23 Å | 0.00
2: C1-N2-C4-C5 -125°; N10-C11-B12-O13 -171°; C11-B12-O13-H23 175°; C11-B12-O14-H24 -1°; hydrogen bond O14-H···N10 2.09 Å | 1.58
3: C1-N2-C4-C5 128°; N10-C11-B12-O13 119°; C11-B12-O13-H23 -178°; C11-B12-O14-H24 174° | 10.09

**CN(C)c1cc(C(=O)CN(O)[C@H]2C[C@H](Br)NCO2)n(C(=O)O)n1**

1: C1-N2-C4-C5 -169°; C5-C6-C7-O8 -43°; C6-C7-C9-N10 -120°; C7-C9-N10-O11 -61°; C9-N10-O11-H33 49°; N10 on C12 equatorial; Br15 on C14 axial; hydrogen bond O11-H···O8 1.96 Å; hydrogen bond O22-H···N23 1.94 Å | 0.00
2: C1-N2-C4-C5 -170°; C5-C6-C7-O8 -55°; C6-C7-C9-N10 -180°; C7-C9-N10-O11 69°; C9-N10-O11-H33 -92°; N10 on C12 equatorial; Br15 on C14 axial; hydrogen bond O11-H···O8 2.25 Å; hydrogen bond O22-H···N23 1.92 Å | 0.01
3: C1-N2-C4-C5 -167°; C5-C6-C7-O8 135°; C6-C7-C9-N10 167°; C7-C9-N10-O11 71°; C9-N10-O11-H33 -87°; N10 on C12 equatorial; Br15 on C14 axial; hydrogen bond O11-H···O8 2.18 Å | 6.31
4: C1-N2-C4-C5 -170°; C5-C6-C7-O8 -51°; C6-C7-C9-N10 179°; C7-C9-N10-O11 69°; C9-N10-O11-H33 -86°; N10 on C12 axial; Br15 on C14 equatorial; hydrogen bond O11-H···O8 2.16 Å | 7.03
5: C1-N2-C4-C5 -29°; C5-C6-C7-O8 -161°; C6-C7-C9-N10 59°; C7-C9-N10-O11 179°; C9-N10-O11-H33 125°; N10 on C12 axial; Br15 on C14 equatorial; hydrogen bond O22-H···O8 1.58 Å | 7.78

**CN(C)c1cc(C(=O)CN(O)[C@H]2C[C@@H](Br)NCO2)n(C(=O)O)n1**

1: C1-N2-C4-C5 170°; C5-C6-C7-O8 -56°; C6-C7-C9-N10 -34°; C7-C9-N10-O11 81°; C9-N10-O11-H33 58°; hydrogen bond O22-H···N23 1.93 Å | 0.00
2: C1-N2-C4-C5 31°; C5-C6-C7-O8 -63°; C6-C7-C9-N10 -52°; C7-C9-N10-O11 84°; C9-N10-O11-H33 -117°; hydrogen bond O22-H···N23 1.95 Å | 0.06
3: C1-N2-C4-C5 -29°; C5-C6-C7-O8 -178°; C6-C7-C9-N10 176°; C7-C9-N10-O11 72°; C9-N10-O11-H33 -99°; hydrogen bond O22-H···O8 1.56 Å | 1.67
4: C1-N2-C4-C5 -31°; C5-C6-C7-O8 -153°; C6-C7-C9-N10 72°; C7-C9-N10-O11 -81°; C9-N10-O11-H33 72°; hydrogen bond O22-H···O8 1.62 Å | 2.34
5: C1-N2-C4-C5 -30°; C5-C6-C7-O8 -173°; C6-C7-C9-N10 85°; C7-C9-N10-O11 -96°; C9-N10-O11-H33 117°; N10 on C12 equatorial; Br15 on C14 equatorial; hydrogen bond O22-H···O8 1.56 Å | 2.61

**CN(C)c1cc(C(C)(C)C/C=N/O)sn1**

1: C1-N2-C4-C5 -169°; C5-C6-C7-C8 -8°; C6-C7-C10-C11 -57°; C7-C10-C11-N12 -114°; C11-N12-O13-H32 179° | 0.00
2: C1-N2-C4-C5 -170°; C5-C6-C7-C8 1°; C6-C7-C10-C11 -58°; C7-C10-C11-N12 -116°; C11-N12-O13-H32 179° | 0.05
3: C1-N2-C4-C5 27°; C5-C6-C7-C8 173°; C6-C7-C10-C11 -59°; C7-C10-C11-N12 -116°; C11-N12-O13-H32 180° | 0.36
4: C1-N2-C4-C5 -167°; C5-C6-C7-C8 53°; C6-C7-C10-C11 -60°; C7-C10-C11-N12 -116°; C11-N12-O13-H32 180° | 0.39
5: C1-N2-C4-C5 27°; C5-C6-C7-C8 142°; C6-C7-C10-C11 63°; C7-C10-C11-N12 -123°; C11-N12-O13-H32 -179° | 1.04